## Reaction energies (calculated, gas phase, 298.15 K, from a machine-learned potential, ±0.7 kcal/mol)

| reaction | type | reaction enthalpy (kcal/mol) | Gibbs energy of reaction (kcal/mol) |
| --- | --- | --- | --- |
| CC(C)(C)C1CCCC(CO)O1 -> C=C1CCCC(C(C)(C)C)O1 + O | loss of water | 8.5 | -3.0 |